Distorted molecules, computed positions (Å) and forces (eV/Å, ±0.009). Atoms in the order of the SMILES, hydrogens last

O=C1C[C@@H](CO)CCN1[N+](=O)[O-]

Energy above the relaxed shape: 1.658 eV

22
positions, forces
O 2.312 0.496 -1.672 5.842 2.120 -4.936
C 1.516 0.164 -0.955 -5.383 -1.713 5.639
C 0.104 -0.157 -1.306 -1.036 1.259 -2.304
C -0.936 0.367 -0.334 -2.397 0.126 -0.191
C -2.393 -0.011 -0.758 3.262 -4.455 -2.624
O -2.368 -1.520 -0.688 -2.750 0.024 -1.273
C -0.601 -0.106 1.076 -1.520 -0.547 -0.015
C 0.783 0.399 1.421 -2.773 2.120 3.246
N 1.703 -0.006 0.480 3.023 -0.897 -0.881
N 3.097 0.212 0.966 -1.199 -0.180 -3.502
O 3.959 -0.297 0.301 0.241 -0.891 0.016
O 3.222 1.008 1.820 0.232 1.410 2.639
H 0.024 -1.225 -1.409 -0.161 -0.495 0.161
H -0.072 0.274 -2.368 0.314 -0.636 1.702
H -1.092 1.434 -0.331 1.083 0.868 -0.072
H -2.687 0.150 -1.822 0.535 0.840 0.851
H -3.106 0.240 -0.095 -2.267 1.646 2.240
H -3.256 -1.833 -1.115 2.564 0.795 1.271
H -0.672 -1.215 1.018 0.327 0.613 0.407
H -1.380 0.238 1.843 1.189 -0.322 -1.050
H 1.023 0.005 2.428 0.249 0.093 -0.625
H 0.661 1.554 1.612 0.620 -1.780 -0.698

C#CCN(C=O)C(=O)O

Energy above the relaxed shape: 5.423 eV

14
positions, forces
C -2.167 -1.568 -0.886 -23.294 -3.753 -3.306
C -1.122 -1.555 -0.639 19.339 3.003 3.244
C 0.162 -0.930 -0.542 5.037 -5.625 -5.187
N 0.331 0.204 0.151 2.056 1.356 6.881
C 0.728 -0.025 1.644 -1.677 12.214 -8.015
O 0.814 1.103 2.131 1.238 -2.763 3.467
C 0.467 1.550 -0.479 -0.984 -2.858 3.870
O 0.410 1.477 -1.619 0.204 1.188 -5.602
O 0.473 2.599 0.279 0.112 0.378 2.227
H -3.209 -2.061 -0.791 2.189 1.724 -0.711
H 0.891 -1.859 -0.306 -0.989 2.099 0.744
H 0.799 -0.823 -1.618 -2.548 -0.020 2.069
H 0.473 -0.903 1.877 -0.875 -7.085 3.013
H 0.496 2.315 1.297 0.192 0.139 -2.696